Distorted molecules, calculated positions (bohr) and forces (hartree/bohr, ±0.00018). Atoms in the order of the SMILES, hydrogens last

COC(=O)[C@H](O)[C@H](O)CC(C)C:

Energy above the relaxed shape: 0.0112 hartree

28
positions, forces
C -4.520 -1.531 -5.008 -0.0097 0.0177 0.0128
O -3.182 -2.517 -2.859 -0.0119 0.0010 0.0061
C -4.049 -1.680 -0.645 0.0078 0.0083 0.0113
O -5.681 -0.097 -0.342 0.0037 -0.0102 -0.0079
C -2.563 -2.750 1.571 0.0158 0.0394 -0.0137
O -3.555 -1.827 3.825 -0.0096 0.0014 0.0099
C 0.285 -1.932 1.395 -0.0098 -0.0133 0.0037
O 1.521 -2.891 3.612 0.0066 -0.0013 -0.0280
C 0.612 0.883 1.122 -0.0012 0.0114 0.0213
C 3.379 1.699 1.105 -0.0086 0.0202 -0.0071
C 4.710 0.711 -1.180 0.0426 -0.0277 0.0246
C 3.497 4.624 1.017 -0.0186 -0.0052 0.0116
H -3.687 -2.515 -6.554 0.0027 -0.0003 -0.0136
H -4.278 0.553 -5.060 0.0012 -0.0148 -0.0046
H -6.561 -1.902 -4.857 0.0095 -0.0017 0.0001
H -2.574 -4.729 1.495 -0.0041 -0.0311 0.0029
H -4.875 -0.606 3.436 0.0072 -0.0065 -0.0026
H 1.138 -2.898 -0.210 -0.0006 -0.0022 0.0017
H 0.542 -2.348 4.997 -0.0122 0.0068 0.0168
H -0.307 1.616 -0.591 0.0003 -0.0036 0.0026
H -0.313 1.784 2.787 0.0021 -0.0036 -0.0114
H 4.345 0.987 2.793 -0.0042 0.0035 -0.0016
H 6.680 1.393 -1.110 -0.0070 0.0001 -0.0063
H 4.909 -1.361 -1.134 -0.0039 0.0052 -0.0011
H 3.878 1.218 -2.894 -0.0154 0.0118 -0.0282
H 2.529 5.357 2.705 0.0008 0.0015 -0.0056
H 2.536 5.436 -0.670 0.0075 -0.0086 0.0098
H 5.408 5.310 1.117 0.0090 0.0017 -0.0037

C=CC/C=C\[C@H]1C[C@@H]1C=C:

Energy above the relaxed shape: 0.4042 hartree

24
positions, forces
C 0.448 4.114 4.141 -0.0422 0.2960 -0.1156
C 0.761 2.065 4.896 0.0953 -0.3013 0.1422
C -0.092 -0.454 4.009 -0.0927 -0.0360 -0.0614
C 1.826 -2.246 2.799 0.0043 -0.0032 0.1118
C 2.507 -2.431 0.535 0.0094 0.0737 -0.1376
C 1.661 -0.440 -1.613 -0.0004 -0.2383 0.0284
C 1.915 -1.297 -4.234 -0.0067 -0.1230 0.0039
C -0.577 -1.384 -2.843 -0.0572 0.0954 -0.0563
C -2.391 1.095 -3.833 -0.2303 -0.4321 0.1160
C -5.374 0.085 -3.660 0.1114 0.2178 -0.0717
H 1.738 5.849 5.004 -0.0454 -0.0424 -0.0307
H -1.034 4.302 2.409 0.0372 0.0100 0.0423
H 2.252 1.492 6.360 -0.0162 0.0268 -0.0101
H -1.379 -1.879 5.319 0.0338 0.0487 -0.0212
H -1.586 0.119 2.257 0.0337 -0.0211 0.0415
H 3.042 -3.511 3.963 -0.0224 0.0077 0.0079
H 3.913 -3.505 -0.357 0.0186 -0.0279 0.0073
H 1.990 1.215 -1.315 0.0284 0.1932 0.0393
H 2.083 -0.006 -5.685 0.0081 0.0177 -0.0306
H 2.147 -3.762 -4.644 0.0160 0.0842 0.0071
H -1.250 -3.300 -2.501 -0.0115 0.0166 0.0036
H -1.746 2.546 -4.153 0.1150 0.2756 -0.0684
H -5.991 -1.388 -2.648 -0.0188 -0.0554 0.0319
H -6.734 2.258 -4.210 0.0326 -0.0826 0.0203

C/N=C(/CCl)C(F)(F)F:

Energy above the relaxed shape: 0.2491 hartree

14
positions, forces
C 3.087 -2.476 1.249 0.0359 0.2548 0.1277
N 0.646 -0.430 2.056 0.2094 -0.1844 0.2329
C -0.381 0.383 0.431 -0.1973 0.1570 -0.2750
C -2.773 1.926 0.894 -0.0127 0.0325 0.0768
Cl -5.704 0.539 0.333 -0.0162 -0.0182 -0.0236
C 0.360 0.360 -2.404 -0.2806 -0.0887 0.0061
F 2.298 1.137 -2.847 0.2323 0.0934 -0.0612
F -1.656 1.998 -4.051 0.0511 -0.0363 0.0462
F -0.038 -2.002 -3.444 0.0084 0.0222 0.0102
H 3.350 -2.247 -0.452 0.0254 -0.0058 -0.1730
H 2.655 -3.733 2.331 -0.0429 -0.1624 0.1052
H 4.781 -1.045 2.394 -0.0447 -0.0524 -0.0357
H -2.933 3.955 0.167 0.0130 -0.0329 0.0097
H -2.977 1.784 3.137 0.0189 0.0211 -0.0464

C=C[C@H](CC(=O)O)S/C=C/C(C)=O:

Energy above the relaxed shape: 0.3729 hartree

25
positions, forces
C -5.256 -2.268 0.057 0.0258 -0.0072 0.0386
C -3.688 -2.074 2.141 -0.0395 -0.0132 0.0577
C -2.147 0.700 3.090 -0.1700 -0.0663 0.0326
C -3.342 2.569 1.423 0.0927 0.0778 0.0659
C -2.044 5.224 2.966 -0.1659 -0.0529 -0.5570
O -1.448 5.355 4.781 0.1523 0.0435 0.4900
O -1.463 7.327 0.963 -0.0569 -0.3183 -0.2580
S 0.754 -0.189 3.084 0.1351 -0.0131 0.0305
C 1.660 -1.359 0.238 -0.1032 0.0229 -0.1041
C 3.847 -1.548 -0.994 -0.0417 -0.0227 -0.0016
C 4.186 -2.507 -3.563 -0.0421 0.0278 -0.0079
C 6.691 -3.025 -4.533 0.0483 0.0596 0.0815
O 2.310 -2.534 -4.878 -0.0101 -0.0125 -0.0192
H -5.702 -0.495 -0.931 0.0030 -0.0194 -0.0078
H -6.004 -4.202 -0.449 0.0044 0.0316 0.0040
H -3.860 -3.746 3.911 0.0182 0.0469 -0.0614
H -2.624 1.224 5.392 0.0123 -0.0234 -0.0664
H -2.352 2.612 -0.242 0.0139 0.0041 -0.0488
H -5.243 2.784 1.286 -0.0537 -0.0009 0.0017
H -1.344 8.280 2.036 0.0465 0.3039 0.2950
H -0.239 -1.321 -1.498 0.0544 -0.0114 0.0571
H 5.230 -1.256 0.192 0.0926 0.0127 0.0501
H 7.596 -4.131 -3.090 0.0091 -0.0157 0.0032
H 7.905 -1.186 -4.294 -0.0246 -0.0279 -0.0111
H 6.911 -3.770 -6.256 -0.0008 -0.0260 -0.0646